Computed positions (Å), displacements from the relaxed shape (Å), forces (eV/Å, ±0.009) and work on the way back, half of force times distance (eV), a distorted molecule. Atoms in the order of the SMILES, hydrogens last

## N#CC/C=C/[C@@H](O)c1cccs1

{"atoms": ["N", "C", "C", "C", "C", "C", "O", "C", "C", "C", "C", "S", "H", "H", "H", "H", "H", "H", "H", "H", "H"],
 "positions": [[-0.298, 2.331, 3.506], [-0.837, 1.293, 3.216], [-1.345, 0.0, 3.083], [-0.783, -0.781, 1.94], [0.175, -0.278, 1.175], [0.755, -0.954, -0.11], [0.139, -2.179, -0.2], [0.409, -0.143, -1.305], [1.503, 0.278, -2.173], [0.949, 1.05, -3.354], [-0.444, 1.099, -3.211], [-0.98, 0.358, -1.731], [-2.431, 0.07, 3.001], [-1.21, -0.605, 3.964], [-1.176, -1.741, 1.792], [0.569, 0.806, 1.287], [1.838, -1.054, 0.033], [0.36, -2.588, -0.939], [2.585, 0.101, -2.099], [1.546, 1.326, -4.183], [-1.086, 1.606, -3.878]],
 "displacements": [[0.034, -0.027, 0.009], [-0.039, -0.018, -0.125], [0.023, 0.016, -0.037], [0.003, -0.057, 0.014], [0.015, -0.054, 0.037], [0.039, -0.015, -0.054], [0.017, 0.048, -0.066], [-0.105, 0.007, 0.012], [0.031, 0.027, 0.034], [0.012, 0.075, -0.046], [-0.023, -0.004, 0.016], [0.071, -0.001, 0.09], [0.016, -0.022, 0.001], [0.003, 0.005, -0.058], [0.011, -0.034, 0.071], [-0.008, 0.046, -0.038], [0.037, -0.019, -0.045], [0.025, 0.001, 0.057], [0.062, 0.062, -0.029], [0.019, -0.052, -0.067], [-0.004, 0.012, 0.042]],
 "forces": [[-2.261, -3.949, -1.426], [3.393, 6.018, 2.207], [-1.632, -2.146, -0.561], [0.69, 1.421, -0.073], [1.448, 1.523, -1.655], [-1.056, 1.026, 2.18], [-2.042, 0.957, 5.195], [9.753, -0.567, -0.123], [-2.529, 1.017, -1.575], [-1.081, -2.611, 3.784], [2.037, -0.023, 0.393], [-5.827, 2.342, -2.773], [-0.121, -0.025, -0.219], [0.301, 0.127, 0.724], [-0.375, -1.176, -0.287], [-0.742, -1.94, 0.137], [-0.097, 0.212, -0.35], [1.578, -2.742, -5.13], [-0.753, -0.221, 0.439], [0.194, 0.524, -0.575], [-0.88, 0.232, -0.312]],
 "work": [[-0.008], [0.258], [0.026], [0.04], [0.061], [0.087], [0.166], [0.515], [0.052], [0.191], [0.02], [0.333], [0.001], [0.02], [-0.008], [0.044], [-0.004], [0.128], [0.037], [-0.007], [0.003]]}

Sum of the work: 1.954 eV. Energy above the relaxed shape: 1.878 eV